Geometry, computed (isolated molecules, Å, at the energy minimum):

24
C8H12O4
H 1.5111 -1.5705 1.1740
H 2.6886 2.6997 0.3797
H -0.2164 -1.8661 1.2752
C 0.3771 0.1398 1.8506
O -1.6915 -2.4109 -0.8201
H -0.6380 0.5273 1.7369
O 2.2472 2.4638 -0.4480
C 0.4199 -0.8181 -0.4889
C 1.3319 1.2005 1.3785
H 0.5566 -0.0586 2.9044
O 2.1452 1.7513 2.0905
C -3.1850 -0.5706 -1.2437
C -1.8734 -1.2266 -0.9330
H -3.0873 0.0432 -2.1362
H -3.4681 0.0847 -0.4222
C 0.5301 -1.1249 0.9968
H 0.2635 1.9553 -0.2816
H 2.4191 -0.1288 -0.7800
H -3.9425 -1.3316 -1.3900
C 1.4054 0.2525 -0.9169
C 1.2595 1.5357 -0.0972
O -0.8981 -0.3048 -0.7919
H 1.2803 0.4879 -1.9725
H 0.5649 -1.7304 -1.0642

Structure: CC(=O)O[C@@H]1CCC(=O)[C@@H](O)C1

21
C7H13Cl
C 0.6765 -1.5542 -0.3016
H -0.8819 2.0036 -0.7592
Cl 0.8471 -3.2601 0.2398
H 0.2289 2.7731 1.3909
C -0.7862 0.9669 -0.4311
H 1.3193 1.1033 -0.1044
H -1.6840 0.7336 0.1517
C -0.5402 -1.4185 -1.1965
H -1.6021 0.1295 -2.2512
C 0.4327 0.8203 0.4752
C 0.5931 -0.6386 0.9043
H -0.2702 -0.9345 1.5083
C -0.7080 0.0346 -1.6343
H 1.5841 -1.3463 -0.8684
H 1.2246 1.6478 2.3175
H -0.5294 1.4639 2.2971
C 0.3374 1.7307 1.6899
H 0.1400 0.3249 -2.2616
H -1.4199 -1.7419 -0.6347
H 1.4808 -0.7602 1.5264
H -0.4427 -2.0781 -2.0582

Structure: C[C@@H]1CCC[C@H](Cl)C1

23
C9H11NO2
C -0.1813 1.8794 -1.6326
H -2.0314 -2.5936 -0.8897
C 0.7649 -2.3135 2.8262
C 0.4122 -0.4614 1.1729
N 0.0930 1.4077 -0.3066
H 0.1141 1.1665 -2.4144
H 0.7523 4.5232 -3.1297
C -1.3464 -1.9943 -0.3059
H -1.5545 -0.2925 -1.5915
O 0.1994 3.7390 -3.0225
H 0.9479 1.7845 0.0719
C -0.1853 0.0906 0.0326
C -0.7513 -2.5317 0.8248
H 0.8848 -3.3930 2.7566
C 0.5877 3.1476 -1.8811
O 1.4575 3.5806 -1.1729
H 1.1026 0.1449 1.7480
H -1.2423 2.0880 -1.7823
C 0.1371 -1.7594 1.5781
H 1.7422 -1.8699 3.0072
C -1.0735 -0.6904 -0.7100
H -0.9691 -3.5472 1.1259
H 0.1395 -2.1050 3.6950

Structure: Cc1cccc(NCC(=O)O)c1

27
C9H14O4
O 0.6583 2.8503 0.7479
H 2.6630 1.7181 1.7509
O -1.3872 1.9602 0.5945
H 0.2428 0.3001 2.1483
H -0.6440 -1.9783 -3.4913
C -0.6002 -0.5157 -1.0971
C 1.7595 0.1061 0.6594
C -1.9665 0.6413 0.6725
O -2.6235 -1.7804 -1.1125
C 0.3335 0.4422 1.0666
C -1.7061 -1.3166 -1.7541
C -0.8131 -0.3192 0.3954
H -2.3753 0.4986 1.6728
H -2.4164 -2.1262 -3.5965
H 3.1059 0.3907 3.5508
O 2.5592 -0.0253 2.8837
H -0.9951 -1.2832 0.8655
H 3.7873 0.4294 1.2733
H -1.6185 -0.5415 -3.7439
H 1.8714 -0.9792 0.6086
C -0.0514 1.8857 0.7996
C 2.7806 0.6396 1.6424
C -1.5963 -1.5097 -3.2431
H 0.3388 -1.0391 -1.2953
H -0.5159 0.4461 -1.6146
H 1.9787 0.5134 -0.3286
H -2.7694 0.5926 -0.0552

Structure: CC(=O)C[C@@H]1COC(=O)[C@@H]1CCO

24
C12H10N2
C -1.5937 0.7267 1.8966
H 0.8191 -1.0021 0.6438
C -1.3480 0.5184 -0.4867
C -2.7219 -0.0840 1.8523
H -3.2544 -0.3138 2.7645
H -0.8206 0.7670 -1.3978
H 3.2700 -2.3325 -2.6180
C 0.3167 1.8783 0.7953
C -2.4809 -0.2840 -0.5328
H -2.8325 -0.6610 -1.4830
C 1.5053 1.6521 0.2164
H -1.2510 1.1251 2.8427
C -0.8821 1.0214 0.7313
C 2.8558 -1.5693 -1.9742
C -3.1665 -0.5947 0.6375
C 1.4959 -0.8449 -0.1826
N 2.8020 0.6770 -1.5010
H 1.6991 -2.9104 -0.7420
H -4.0473 -1.2197 0.6016
N 3.2617 -0.3316 -2.2381
H 2.2647 2.4208 0.2733
H 0.2075 2.7992 1.3569
C 1.9779 -1.8856 -0.9383
C 1.9234 0.4474 -0.5178

Structure: C(=C/c1cccnn1)/c1ccccc1

24
C12H10N2
H 0.9850 1.4964 5.2069
C 0.7494 1.1202 4.2217
C -1.0491 -1.6672 -4.3759
C 0.0493 0.1515 -0.8415
C -0.3257 -0.4608 -2.1175
H 1.0988 1.9515 0.9591
H -0.1992 -0.6631 4.9461
C 0.0850 -0.0906 4.0746
C -0.2161 -0.5682 2.8045
C -0.3901 -0.4467 -4.4931
N -0.9646 -1.6392 -2.0800
C 1.1109 1.8483 3.0897
H 0.5615 1.1033 -0.9141
N -1.3258 -2.2402 -3.2054
C 0.1392 0.1517 1.6599
C -0.2081 -0.4041 0.3526
C 0.8099 1.3706 1.8238
H 1.6280 2.7914 3.1971
H -0.7237 -1.3571 0.3567
C -0.0169 0.1766 -3.3256
H 0.4983 1.1271 -3.3237
H -1.3759 -2.2221 -5.2436
H -0.1860 -0.0179 -5.4630
H -0.7340 -1.5114 2.6906

Structure: C(=C\c1cccnn1)/c1ccccc1